# Enthalpies of isomers (computed, isolated molecules, 298.15 K, from a machine-learned potential, ±1.1 kJ/mol)

## C13H17FO4

| isomer | ΔH relative to the lowest isomer listed (kJ/mol) |
| --- | --- |
| C=C[C@@]1(C=O)C[C@@H](C(C)=O)OC[C@H]2OC[C@@H](F)[C@@H]21 | 0 |
| C=C[C@@]1(C=O)C[C@@H](C(C)=O)OC[C@@H]2OC[C@@H](F)[C@H]21 | 6 |
| C=C[C@@]1(C=O)C[C@@H](C(C)=O)OC[C@@H]2OC[C@@H](F)[C@@H]21 | 8 |
| C=C[C@@]1(C=O)C[C@@H](C(C)=O)OC[C@@H]2OC[C@H](F)[C@H]21 | 11 |

## C7H12N2O3

| isomer | ΔH relative to the lowest isomer listed (kJ/mol) |
| --- | --- |
| CN(C)/C=N/OC(=O)C[C@@H]1CO1 | 0 |
| CN(C)/C=N\OC(=O)C[C@@H]1CO1 | 13 |

## C10H9F2NO2

| isomer | ΔH relative to the lowest isomer listed (kJ/mol) |
| --- | --- |
| O=C(/C=C/c1ccncc1)OCC(F)F | 0 |
| O=C(/C=C\c1ccncc1)OCC(F)F | 21 |

## C11H7BrN2O2

| isomer | ΔH relative to the lowest isomer listed (kJ/mol) |
| --- | --- |
| N#Cc1ccc([C@@H]2C(=O)NC(=O)[C@H]2Br)cc1 | 0 |
| N#Cc1ccc([C@@H]2C(=O)NC(=O)[C@@H]2Br)cc1 | 3 |

## C11H15F3O5S

| isomer | ΔH relative to the lowest isomer listed (kJ/mol) |
| --- | --- |
| CCO[C@@H]1CSC[C@H]2O[C@@](C(=O)O)(C(F)(F)F)OC[C@H]12 | 0 |
| CCO[C@@H]1CSC[C@@H]2O[C@@](C(=O)O)(C(F)(F)F)OC[C@H]21 | 8 |
| CCO[C@@H]1CSC[C@H]2O[C@@](C(=O)O)(C(F)(F)F)OC[C@@H]12 | 20 |
| CCO[C@@H]1CSC[C@@H]2O[C@](C(=O)O)(C(F)(F)F)OC[C@@H]21 | 21 |

## C15H11F3N4O2

| isomer | ΔH relative to the lowest isomer listed (kJ/mol) |
| --- | --- |
| Cc1cnnc(/N=C(/C(N)=O)c2cc(C(F)(F)F)ccc2C=O)c1 | 0 |
| Cc1cnnc(/N=C(\C(N)=O)c2cc(C(F)(F)F)ccc2C=O)c1 | 11 |

## C15H18N2S

| isomer | ΔH relative to the lowest isomer listed (kJ/mol) |
| --- | --- |
| C[C@@H]1C[C@H](CCc2cnc3ccccc3n2)CS1 | 0 |
| C[C@@H]1C[C@@H](CCc2cnc3ccccc3n2)CS1 | 0 |

## C5H7N5O4S

| isomer | ΔH relative to the lowest isomer listed (kJ/mol) |
| --- | --- |
| O=C(NS(=O)(=O)c1nnn[nH]1)[C@@H]1C[C@@H]1O | 0 |
| O=C(NS(=O)(=O)c1nnn[nH]1)[C@@H]1C[C@H]1O | 9 |